Reaction enthalpies from bond strengths, calculated (gas phase, 298.15 K, bond dissociation enthalpies in kcal/mol, machine-learned potential, ±0.6 kcal/mol):

CC(=O)c1ccc(-c2ccccc2)cc1 + hydrogen fluoride, F → CC(=O)c1ccc(-c2ccc(F)cc2)cc1 + hydrogen, [H][H]; broken C-H in CC(=O)c1ccc(-c2ccccc2)cc1 113.0, F-H in hydrogen fluoride, F 136.3; formed C-F in CC(=O)c1ccc(-c2ccc(F)cc2)cc1 126.6, H-H in hydrogen, [H][H] 104.1; ΔH 249.3 - 230.7 = 18.6 kcal/mol

C=CCOC(=O)CC(F)F + hydrogen peroxide, OO → OCC(F)F + C=CCOC(=O)O; broken C-C in C=CCOC(=O)CC(F)F 94.2, O-O in hydrogen peroxide, OO 50.1; formed C-O in OCC(F)F 95.8, C-O in C=CCOC(=O)O 111.7; ΔH 144.3 - 207.5 = -63.2 kcal/mol